## Computed reaction thermochemistry (isolated molecules, 298.15 K, from a machine-learned potential, ±0.04 eV)

reaction	reaction enthalpy (eV)
C=Cc1nc2ccc(SC)cc2[nH]1 + BrBr (bromine) ⇌ CSc1ccc2nc(C(Br)CBr)[nH]c2c1	-1.084
CS(=O)(=O)C(S)c1ccccc1 + O[N+](=O)[O-] (nitric acid) ⇌ CS(=O)(=O)C(S)c1ccc([N+](=O)[O-])cc1 + O (water)	-1.265